Computed isomers (isolated molecules, 298.15 K, from a machine-learned potential, ±1.1 kJ/mol):

**C12H4F3N5O3**

| isomer | ΔH relative to the lowest isomer listed (kJ/mol) |
| --- | --- |
| N#Cc1cccc(C#C/C(=N\O)c2onnc2OC(F)(F)F)n1 | 0.0 |
| N#Cc1cccc(C#C/C(=N/O)c2onnc2OC(F)(F)F)n1 | 12.5 |

**C10H9FO**

| isomer | ΔH relative to the lowest isomer listed (kJ/mol) |
| --- | --- |
| C=C(/C=C/F)Oc1ccccc1 | 0.0 |
| C=C(/C=C\F)Oc1ccccc1 | 9.9 |

**C9H5F3N4O**

| isomer | ΔH relative to the lowest isomer listed (kJ/mol) |
| --- | --- |
| O/N=C/c1nnnc2cc(C(F)(F)F)ccc12 | 0.0 |
| O/N=C\c1nnnc2cc(C(F)(F)F)ccc12 | 14.8 |